Hydrogenation of the C=O bond with [H][H] by substituent, calculated (isolated molecules, 298.15 K, machine-learned potential, ±0.7 kcal/mol):

substituent: molecule, product, reaction enthalpy (kcal/mol)
methoxycarbonyl: COC(=O)c1cccc(C(=O)CCO)c1, COC(=O)c1cccc(C(O)CCO)c1, -11.9
methyl: Cc1cccc(C(=O)CCO)c1, Cc1cccc(C(O)CCO)c1, -11.8
hydroxy: O=C(CCO)c1cccc(O)c1, OCCC(O)c1cccc(O)c1, -11.8
acetamido: CC(=O)Nc1cccc(C(=O)CCO)c1, CC(=O)Nc1cccc(C(O)CCO)c1, -11.7
aminomethyl: NCc1cccc(C(=O)CCO)c1, NCc1cccc(C(O)CCO)c1, -11.6